Proton affinities (computed, isolated molecules, 298.15 K, ±0.5 kcal/mol)

CCOC1CCOCO1:

| ion formed | atom | proton affinity (kcal/mol) |
| --- | --- | --- |
| CCOC1CCOC[OH+]1 | O | 198.9 |
| CCOC1CC[OH+]CO1 | O | 195.2 |

C#CCOC(=O)CSC:

| ion formed | atom | proton affinity (kcal/mol) |
| --- | --- | --- |
| C#CCOC(=[OH+])CSC | O | 202.5 |
| C#CCOC(=O)C[SH+]C | S | 200.8 |
| C#CC[OH+]C(=O)CSC | O | 185.4 |